## Calculated enthalpies of homolysis of CCNC(=S)NF (gas phase, 298.15 K, some bonds left out, ±1.8 kJ/mol)

bond: radicals formed, enthalpy of homolysis (kJ/mol)
C-C: methyl radical ([CH3]) + [CH2]NC(=S)NF, 351.1
C-N: ethyl radical ([CH2]C) + [NH]C(=S)NF, 360.1
C-N: CCN[C]=S + [NH]F, 326.0
F-N: CCNC([NH])=S + fluorine atom ([F]), 258.0
C-H: [CH2]CNC(=S)NF + hydrogen atom ([H]), 428.1
C-H: C[CH]NC(=S)NF + hydrogen atom ([H]), 387.3
N-H: CC[N]C(=S)NF + hydrogen atom ([H]), 427.2
N-H: CCNC(=S)[N]F + hydrogen atom ([H]), 361.0